## Conformers (calculated, gas phase, atoms numbered as in the SMILES, hydrogens last, ±0.4 kJ/mol)

### C#CCc1ccc(C=C)cc1

conformer: shape | energy above the lowest (kJ/mol)
- 1: C2-C3-C4-C5 -96°; C6-C7-C8-C9 -4° | 0.00
- 2: C2-C3-C4-C5 93°; C6-C7-C8-C9 -10° | 0.05

### C#CCc1ccc(COC)cc1

- 1: C2-C3-C4-C5 -90°; C6-C7-C8-O9 47°; C7-C8-O9-C10 68° | 0.00
- 2: C2-C3-C4-C5 91°; C6-C7-C8-O9 48°; C7-C8-O9-C10 69° | 0.20
- 3: C2-C3-C4-C5 -92°; C6-C7-C8-O9 -38°; C7-C8-O9-C10 178° | 2.49
- 4: C2-C3-C4-C5 -92°; C6-C7-C8-O9 32°; C7-C8-O9-C10 -178° | 2.56

### C#CCc1ccc([SiH3])cc1

- 1: C2-C3-C4-C5 89° | 0.00
- 2: C2-C3-C4-C5 -90° | 0.04

### C#Cc1ccc(B(O)O)cc1

- 1: C5-C6-B7-O8 -1°; C6-B7-O8-H15 0°; C6-B7-O9-H16 -180° | 0.00
- 2: C5-C6-B7-O8 -1°; C6-B7-O8-H15 180°; C6-B7-O9-H16 180° | 7.59
- 3: C5-C6-B7-O8 -2°; C6-B7-O8-H15 0°; C6-B7-O9-H16 0° | 13.26

### C#Cc1ccc(Cc2ccccc2)cc1

- 1: C5-C6-C7-C8 -63°; C6-C7-C8-C9 115° | 0.00
- 2: C5-C6-C7-C8 68°; C6-C7-C8-C9 -145° | 0.24

### C=C(C)c1ccc(C2CC2)cc1

- 1: C1-C2-C4-C5 151°; C6-C7-C8-C9 33° | 0.00
- 2: C1-C2-C4-C5 -27°; C6-C7-C8-C9 -139° | 3.95
- 3: C1-C2-C4-C5 -150°; C6-C7-C8-C9 60° | 4.02